Reaction energies (computed, gas phase, 298.15 K, machine-learned potential, ±2 kJ/mol)

reaction                                   ΔH (kJ/mol)  ΔG (kJ/mol)
CC(=O)CCC=O + [H][H] = CC(=O)CCCO          -69.0        -31.5
CC(=O)CCC=O + CN = CN=C(C)CCC=O + O        0.1          2.7
CC(=O)CCC=O + ClCl = CC(=O)CC(Cl)C=O + Cl  -113.8       -111.9
CC(=O)CCC=O + C = CC=O + CCCC=O            46.7         37.4
CC(=O)CCCBr = C=CCC(C)=O + Br              79.8         33.4
CC(=O)CCCBr + N = CC(=O)CCCN + Br          23.1         27.2
CC(=O)CCCBr + C#N = CC(O)(C#N)CCCBr        -37.1        11.2
CC(=O)CCCBr + CO = COC(C)(O)CCCBr          -30.7        25.7